Bonds broken and formed (computed, gas phase, 298.15 K, bond dissociation enthalpies in kJ/mol, machine-learned potential, ±2 kJ/mol):

CCOc1cccc(C(C)C)c1 + water (O) → methanol (CO) + COc1cccc(C(C)C)c1: ΔH 75 kJ/mol
  broken: C-C in CCOc1cccc(C(C)C)c1 371, O-H in water (O) 496
  formed: C-O in methanol (CO) 384, C-H in COc1cccc(C(C)C)c1 408